Conformers, calculated (gas phase, atoms numbered as in the SMILES, hydrogens last, ±0.004 eV)

**C[C@H]([C@H]1CC[C@H]2CNCC[C@@H]2C1)[C@@]1(CF)CCCN1C(=O)O**

| conformer | shape | relative energy (eV) |
| --- | --- | --- |
| 1 | C1-C2-C3-C4 65°; C1-C2-C13-C14 -47°; C2-C13-C14-F15 -169°; C18-N19-C20-O21 -169°; N19-C20-O22-H51 180°; C2 on C3 axial; C7 on C6 equatorial; C10 on C11 equatorial; C5 on C6 equatorial; C12 on C11 equatorial | 0.000 |
| 2 | C1-C2-C3-C4 67°; C1-C2-C13-C14 -48°; C2-C13-C14-F15 -167°; C18-N19-C20-O21 12°; N19-C20-O22-H51 -179°; C2 on C3 axial; C7 on C6 equatorial; C10 on C11 equatorial; C5 on C6 equatorial; C12 on C11 equatorial | 0.073 |
| 3 | C1-C2-C3-C4 37°; C1-C2-C13-C14 -60°; C2-C13-C14-F15 -174°; C18-N19-C20-O21 3°; N19-C20-O22-H51 -180°; C2 on C3 axial; C7 on C6 equatorial; C10 on C11 equatorial; C5 on C6 equatorial; C12 on C11 equatorial | 0.089 |
| 4 | C1-C2-C3-C4 -40°; C1-C2-C13-C14 -57°; C2-C13-C14-F15 -171°; C18-N19-C20-O21 -176°; N19-C20-O22-H51 179° | 0.112 |

**C[C@H]([C@H]1CC[C@@H]2CNCC[C@H]2C1)[C@@]1(CF)CCCN1C(=O)O**

| conformer | shape | relative energy (eV) |
| --- | --- | --- |
| 1 | C1-C2-C3-C4 -46°; C1-C2-C13-C14 -79°; C2-C13-C14-F15 64°; C18-N19-C20-O21 -180°; N19-C20-O22-H51 -179° | 0.000 |
| 2 | C1-C2-C3-C4 -38°; C1-C2-C13-C14 79°; C2-C13-C14-F15 -177°; C18-N19-C20-O21 -173°; N19-C20-O22-H51 179° | 0.017 |
| 3 | C1-C2-C3-C4 39°; C1-C2-C13-C14 -46°; C2-C13-C14-F15 -169°; C18-N19-C20-O21 -175°; N19-C20-O22-H51 179° | 0.050 |
| 4 | C1-C2-C3-C4 -36°; C1-C2-C13-C14 71°; C2-C13-C14-F15 179°; C18-N19-C20-O21 -171°; N19-C20-O22-H51 -180° | 0.065 |
| 5 | C1-C2-C3-C4 -38°; C1-C2-C13-C14 79°; C2-C13-C14-F15 -175°; C18-N19-C20-O21 6°; N19-C20-O22-H51 179° | 0.086 |

**C[C@H]([C@H]1CC[C@@H]2CNCC[C@@H]2C1)[C@@]1(CF)CCCN1C(=O)O**

| conformer | shape | relative energy (eV) |
| --- | --- | --- |
| 1 | C1-C2-C3-C4 74°; C1-C2-C13-C14 -53°; C2-C13-C14-F15 -174°; C18-N19-C20-O21 -173°; N19-C20-O22-H51 -180°; C2 on C3 equatorial; C7 on C6 equatorial; C10 on C11 axial; C5 on C6 axial; C12 on C11 equatorial | 0.000 |
| 2 | C1-C2-C3-C4 -27°; C1-C2-C13-C14 172°; C2-C13-C14-F15 52°; C18-N19-C20-O21 -172°; N19-C20-O22-H51 -179°; C2 on C3 equatorial; C7 on C6 equatorial; C10 on C11 axial; C5 on C6 axial; C12 on C11 equatorial | 0.057 |
| 3 | C1-C2-C3-C4 -37°; C1-C2-C13-C14 72°; C2-C13-C14-F15 -179°; C18-N19-C20-O21 9°; N19-C20-O22-H51 180°; C2 on C3 equatorial; C7 on C6 equatorial; C10 on C11 axial; C5 on C6 axial; C12 on C11 equatorial | 0.116 |
| 4 | C1-C2-C3-C4 80°; C1-C2-C13-C14 167°; C2-C13-C14-F15 52°; C18-N19-C20-O21 179°; N19-C20-O22-H51 -179°; C2 on C3 equatorial; C7 on C6 equatorial; C10 on C11 axial; C5 on C6 axial; C12 on C11 equatorial | 0.212 |
| 5 | C1-C2-C3-C4 174°; C1-C2-C13-C14 -56°; C2-C13-C14-F15 -170°; C18-N19-C20-O21 -176°; N19-C20-O22-H51 179° | 0.250 |

**O=[N+]([O-])OCCCc1ccccc1**

| conformer | shape | relative energy (eV) |
| --- | --- | --- |
| 1 | O1-N2-O4-C5 -2°; N2-O4-C5-C6 -176°; O4-C5-C6-C7 60°; C5-C6-C7-C8 55°; C6-C7-C8-C9 -102° | 0.000 |
| 2 | O1-N2-O4-C5 174°; N2-O4-C5-C6 -78°; O4-C5-C6-C7 -55°; C5-C6-C7-C8 -59°; C6-C7-C8-C9 -78° | 0.014 |
| 3 | O1-N2-O4-C5 180°; N2-O4-C5-C6 -180°; O4-C5-C6-C7 -179°; C5-C6-C7-C8 -63°; C6-C7-C8-C9 105° | 0.041 |
| 4 | O1-N2-O4-C5 -1°; N2-O4-C5-C6 -179°; O4-C5-C6-C7 64°; C5-C6-C7-C8 176°; C6-C7-C8-C9 -90° | 0.042 |
| 5 | O1-N2-O4-C5 175°; N2-O4-C5-C6 -79°; O4-C5-C6-C7 -180°; C5-C6-C7-C8 60°; C6-C7-C8-C9 -107° | 0.046 |